Proton affinities of OC(O)(CCc1ccccc1)c1ccncc1, computed (isolated molecules, 298.15 K, from a machine-learned potential, ±0.6 kcal/mol)

ion formed: atom; proton affinity (kcal/mol)
OC(O)(CCc1ccccc1)c1cc[nH+]cc1: N; 229.1
OC([OH2+])(CCc1ccccc1)c1ccncc1: O; 197.7